Isomers, calculated (isolated molecules, 298.15 K, from a machine-learned potential, ±1 kJ/mol)

C8H13F2NO3

isomer	ΔH relative to the lowest isomer listed (kJ/mol)
OC[C@H]1CN[C@H]2COCO[C@]12C(F)F	53
OC[C@H]1CN[C@@H]2COCO[C@@]12C(F)F	46
OC[C@H]1CN[C@@H]2COCO[C@]12C(F)F	5
OC[C@H]1CN[C@H]2COCO[C@@]12C(F)F	0

C8H14O2

isomer	ΔH relative to the lowest isomer listed (kJ/mol)
O=C[C@H]1CC[C@H](CCO)C1	2
O=C[C@H]1CC[C@@H](CCO)C1	0

C8H9N5O2

isomer	ΔH relative to the lowest isomer listed (kJ/mol)
N#C[C@H]1CC[C@H](OC(=O)n2cncn2)N1	1
N#C[C@H]1CC[C@@H](OC(=O)n2cncn2)N1	0